**Bonds broken and formed, computed (gas phase, 298.15 K, bond dissociation enthalpies in kcal/mol, ±0.4 kcal/mol)**

CC(N)CCBr + [H][H] → N + CCCCBr: ΔH -15.4 kcal/mol
  broken: N-C in CC(N)CCBr 86.7, H-H in [H][H] 104.1
  formed: N-H in N 107.2, C-H in CCCCBr 99.0